## Conformers, calculated (gas phase, atoms numbered as in the SMILES, hydrogens last, ±0.004 eV)

### OCC[C@](/C=N\O)(CO)c1ccn[nH]1

| conformer | shape | energy above the lowest (eV) |
| --- | --- | --- |
| 1 | H15-O1-C2-C3 -76°; O1-C2-C3-C4 76°; C2-C3-C4-C5 62°; C3-C4-C5-N6 -162°; C5-N6-O7-H21 -180°; hydrogen bond O1-H···O9 1.88 Å; hydrogen bond O9-H···O7 2.18 Å; hydrogen bond N14-H···O7 2.22 Å | 0.000 |
| 2 | H15-O1-C2-C3 -178°; O1-C2-C3-C4 80°; C2-C3-C4-C5 69°; C3-C4-C5-N6 -180°; C5-N6-O7-H21 -177°; hydrogen bond O9-H···O1 1.94 Å; hydrogen bond N14-H···O9 2.13 Å | 0.028 |
| 3 | H15-O1-C2-C3 -179°; O1-C2-C3-C4 -77°; C2-C3-C4-C5 -177°; C3-C4-C5-N6 -97°; C5-N6-O7-H21 179°; hydrogen bond O9-H···O7 2.04 Å; hydrogen bond N14-H···O9 2.08 Å | 0.081 |
| 4 | H15-O1-C2-C3 -73°; O1-C2-C3-C4 80°; C2-C3-C4-C5 62°; C3-C4-C5-N6 -149°; C5-N6-O7-H21 -179°; hydrogen bond O1-H···O9 1.84 Å; hydrogen bond O9-H···O7 1.98 Å | 0.087 |
| 5 | H15-O1-C2-C3 -179°; O1-C2-C3-C4 78°; C2-C3-C4-C5 43°; C3-C4-C5-N6 52°; C5-N6-O7-H21 178°; hydrogen bond O9-H···O1 1.81 Å | 0.125 |

### COC(CCC(C)=O)(OC)C(N)=O

| conformer | shape | energy above the lowest (eV) |
| --- | --- | --- |
| 1 | C1-O2-C3-C4 177°; O2-C3-C4-C5 -49°; C3-C4-C5-C6 80°; C4-C5-C6-C7 -137°; O2-C3-O9-C10 -59° | 0.000 |
| 2 | C1-O2-C3-C4 -59°; O2-C3-C4-C5 -178°; C3-C4-C5-C6 -176°; C4-C5-C6-C7 -179°; O2-C3-O9-C10 61° | 0.003 |
| 3 | C1-O2-C3-C4 60°; O2-C3-C4-C5 56°; C3-C4-C5-C6 -173°; C4-C5-C6-C7 -168°; O2-C3-O9-C10 -65° | 0.012 |
| 4 | C1-O2-C3-C4 -171°; O2-C3-C4-C5 -172°; C3-C4-C5-C6 -72°; C4-C5-C6-C7 -65°; O2-C3-O9-C10 57° | 0.015 |
| 5 | C1-O2-C3-C4 -58°; O2-C3-C4-C5 -56°; C3-C4-C5-C6 173°; C4-C5-C6-C7 73°; O2-C3-O9-C10 65° | 0.032 |

### COC(=O)c1ccc2ccc(N(C)C)cc2n1

| conformer | shape | energy above the lowest (eV) |
| --- | --- | --- |
| 1 | C1-O2-C3-O4 -1°; O2-C3-C5-C6 179°; C10-C11-N12-C13 -171° | 0.000 |
| 2 | C1-O2-C3-O4 0°; O2-C3-C5-C6 0°; C10-C11-N12-C13 170° | 0.059 |

### CC(=O)/C=N/Cc1ccc(C#N)cc1

| conformer | shape | energy above the lowest (eV) |
| --- | --- | --- |
| 1 | C1-C2-C4-N5 2°; C4-N5-C6-C7 129°; N5-C6-C7-C8 -138° | 0.000 |
| 2 | C1-C2-C4-N5 -2°; C4-N5-C6-C7 -126°; N5-C6-C7-C8 -52° | 0.000 |
| 3 | C1-C2-C4-N5 2°; C4-N5-C6-C7 123°; N5-C6-C7-C8 140° | 0.018 |

### CN(CCCc1cc(CCO)cc(N)c1O)c1cccs1

| conformer | shape | energy above the lowest (eV) |
| --- | --- | --- |
| 1 | C1-N2-C3-C4 -171°; N2-C3-C4-C5 68°; C3-C4-C5-C6 -92°; C4-C5-C6-C7 -87°; C7-C8-C9-C10 -95° | 0.000 |
| 2 | C1-N2-C3-C4 -84°; N2-C3-C4-C5 -66°; C3-C4-C5-C6 177°; C4-C5-C6-C7 -103°; C7-C8-C9-C10 83° | 0.118 |
| 3 | C1-N2-C3-C4 -123°; N2-C3-C4-C5 63°; C3-C4-C5-C6 64°; C4-C5-C6-C7 58°; C7-C8-C9-C10 -83° | 0.156 |
| 4 | C1-N2-C3-C4 -99°; N2-C3-C4-C5 69°; C3-C4-C5-C6 65°; C4-C5-C6-C7 -107°; C7-C8-C9-C10 87° | 0.165 |
| 5 | C1-N2-C3-C4 -71°; N2-C3-C4-C5 -179°; C3-C4-C5-C6 -64°; C4-C5-C6-C7 -83°; C7-C8-C9-C10 -92° | 0.181 |

### SCOCc1ccc(Cl)cc1

| conformer | shape | energy above the lowest (eV) |
| --- | --- | --- |
| 1 | H12-S1-C2-O3 -67°; S1-C2-O3-C4 -67°; C2-O3-C4-C5 -64°; O3-C4-C5-C6 129° | 0.000 |
| 2 | H12-S1-C2-O3 -70°; S1-C2-O3-C4 -69°; C2-O3-C4-C5 -176°; O3-C4-C5-C6 38° | 0.042 |
| 3 | H12-S1-C2-O3 -70°; S1-C2-O3-C4 -72°; C2-O3-C4-C5 173°; O3-C4-C5-C6 -58° | 0.044 |
| 4 | H12-S1-C2-O3 -68°; S1-C2-O3-C4 -176°; C2-O3-C4-C5 70°; O3-C4-C5-C6 40° | 0.106 |
| 5 | H12-S1-C2-O3 -62°; S1-C2-O3-C4 -59°; C2-O3-C4-C5 102°; O3-C4-C5-C6 -143° | 0.107 |